**Heats of reaction (calculated, isolated molecules, 298.15 K, ±0.4 to 0.8 kcal/mol)**

reaction: ΔH (kcal/mol); ΔG (kcal/mol)
CSC(O)Cl + OO (hydrogen peroxide) -> CS(=O)C(O)Cl + O (water): -53.0; -51.1
CSC(O)Cl + O (water) -> CSC(O)O + Cl (hydrogen chloride): -0.3; 0.2
CSC(O)Cl + ClCl (chlorine) -> OC(Cl)SCCl + Cl (hydrogen chloride): -26.5; -25.9
CSC(O)Cl -> CSC(=O)Cl + [H][H] (hydrogen): 5.2; -3.4
CSC(O)Cl + ClCl (chlorine) -> CSC(O)(Cl)Cl + Cl (hydrogen chloride): -25.8; -25.0
C[Si](C)(C)C(O)Cl + ClCl (chlorine) -> C[Si](C)(CCl)C(O)Cl + Cl (hydrogen chloride): -25.6; -24.5
C[Si](C)(C)C(O)Cl + ClCl (chlorine) -> C[Si](C)(C)C(O)(Cl)Cl + Cl (hydrogen chloride): -31.9; -31.0
C[Si](C)(C)C(O)Cl -> C[Si](C)(C)C(=O)Cl + [H][H] (hydrogen): 8.6; -0.4
C[Si](C)(C)C(O)Cl + O (water) -> C[Si](C)(C)C(O)O + Cl (hydrogen chloride): 4.1; 4.6
N#Cc1ccc(C(O)Cl)cc1 + ClCl (chlorine) -> N#Cc1ccc(C(O)(Cl)Cl)cc1 + Cl (hydrogen chloride): -28.0; -27.0
N#Cc1ccc(C(O)Cl)cc1 + C (methane) -> C#N (hydrogen cyanide) + Cc1ccc(C(O)Cl)cc1: 8.3; 7.2
N#Cc1ccc(C(O)Cl)cc1 -> N#Cc1ccc(C(=O)Cl)cc1 + [H][H] (hydrogen): 10.0; 1.5
N#Cc1ccc(C(O)Cl)cc1 + O (water) -> NC(=O)c1ccc(C(O)Cl)cc1: -17.8; -6.4
N#Cc1ccc(C(O)Cl)cc1 + O[N+](=O)[O-] (nitric acid) -> N#Cc1ccc(C(O)Cl)c([N+](=O)[O-])c1 + O (water): -24.5; -22.2
N#Cc1ccc(C(O)Cl)cc1 + ClCl (chlorine) -> N#Cc1ccc(C(O)Cl)c(Cl)c1 + Cl (hydrogen chloride): -27.7; -27.0
N#Cc1ccc(C(O)Cl)cc1 + ClCl (chlorine) -> N#Cc1ccc(C(O)Cl)cc1Cl + Cl (hydrogen chloride): -27.0; -26.3
N#Cc1ccc(C(O)Cl)cc1 + C (methane) -> Cc1ccc(C#N)cc1 + OCCl: 4.1; 1.3
NC(=O)C(O)Cl + ClCl (chlorine) -> NC(=O)C(O)(Cl)Cl + Cl (hydrogen chloride): -26.9; -26.4
NC(=O)C(O)Cl + C (methane) -> CC(O)Cl + NC=O (formamide): 6.4; 3.8
NC(=O)C(O)Cl + O (water) -> NC(=O)C(O)O + Cl (hydrogen chloride): -0.3; 0.2
NC(=O)C(O)Cl + O (water) -> N (ammonia) + O=C(O)C(O)Cl: 4.4; 4.5
NC(=O)C(O)Cl -> NC(=O)C(=O)Cl + [H][H] (hydrogen): 17.2; 8.1
NC(=O)C(O)Cl + C (methane) -> CC(N)=O (acetamide) + OCCl: 6.0; 2.3
NC(O)Cl -> NC(=O)Cl + [H][H] (hydrogen): 1.6; -7.5
NC(O)Cl + ClCl (chlorine) -> NC(O)(Cl)Cl + Cl (hydrogen chloride): -26.9; -26.0
NC(O)Cl + O (water) -> NC(O)O + Cl (hydrogen chloride): -1.3; -0.7
Nc1ccc(C(O)Cl)cc1 -> Nc1ccc(C(=O)Cl)cc1 + [H][H] (hydrogen): 6.3; -2.2
Nc1ccc(C(O)Cl)cc1 + O (water) -> Nc1ccc(C(O)O)cc1 + Cl (hydrogen chloride): -0.5; 0.2
Nc1ccc(C(O)Cl)cc1 + ClCl (chlorine) -> Nc1ccc(C(O)(Cl)Cl)cc1 + Cl (hydrogen chloride): -28.7; -27.8
Nc1ccc(C(O)Cl)cc1 + O[N+](=O)[O-] (nitric acid) -> Nc1ccc(C(O)Cl)c([N+](=O)[O-])c1 + O (water): -28.3; -26.1
Nc1ccc(C(O)Cl)cc1 + ClCl (chlorine) -> Nc1ccc(C(O)Cl)c(Cl)c1 + Cl (hydrogen chloride): -29.1; -28.4
Nc1ccc(C(O)Cl)cc1 + O[N+](=O)[O-] (nitric acid) -> Nc1ccc(C(O)Cl)cc1[N+](=O)[O-] + O (water): -32.2; -30.8
Nc1ccc(C(O)Cl)cc1 + ClCl (chlorine) -> Nc1ccc(C(O)Cl)cc1Cl + Cl (hydrogen chloride): -30.3; -29.6
Nc1ccc(C(O)Cl)cc1 + C (methane) -> Cc1ccc(N)cc1 + OCCl: 6.2; 3.4